Isomers of C12H16N4O4 (calculated, isolated molecules, 298.15 K, ±0.04 eV):

isomer: ΔH relative to the lowest isomer listed (eV)
CO/C(=N/c1nc(CCO)c(N(C)C)o1)c1ncco1: 0.290
COCNc1nnc(OC)cc1[C@@](C)(O)c1cocn1: 0.467
O=C[C@@H]1C[C@@H](CNC#CCc2ncno2)NC(O)(O)C1: 1.281
COCN(COCc1ccc(OC)nc1)c1nnco1: 0.584
O=C(O)[C@@]1(COc2cnccn2)NCCC[C@@H]1/C=N/O: 0.000